Electron affinities of radicals, calculated (gas phase, 298.15 K, ±0.5 kcal/mol)

{"radical": "[CH2]C(=O)OCOB(O)O", "anion": "[CH2-]C(=O)OCOB(O)O", "electron_affinity_kcal_per_mol": 53.8}
{"radical": "CC(=O)OCOB([O])O", "anion": "CC(=O)OCOB([O-])O", "electron_affinity_kcal_per_mol": 83.1}